## Calculated vibrations (isolated molecules, harmonic)

### Cc1ccc(C(=O)/C=C/[C@@H](O)c2cccs2)cc1, C15H14O2S

Vibrational wavenumbers, cm⁻¹: 11, 17, 23, 26, 52, 76, 95, 130, 163, 206, 212, 238, 275, 284, 311, 353, 364, 372, 411, 468, 490, 541, 592, 603, 625, 646, 653, 682, 706, 718, 743, 772, 804, 834, 848, 857, 870, 874, 894, 917, 954, 972, 1003, 1006, 1010, 1038, 1050, 1060, 1064, 1100, 1127, 1133, 1190, 1202, 1214, 1236, 1245, 1264, 1311, 1323, 1331, 1337, 1363, 1392, 1416, 1417, 1438, 1476, 1494, 1501, 1550, 1575, 1618, 1658, 1682, 1725, 2992, 3040, 3106, 3130, 3174, 3176, 3178, 3205, 3206, 3209, 3225, 3231, 3253, 3842
Zero-point energy: 659 kJ/mol
Entropy at 298.15 K (vibrations below 60 cm^-1 counted as 60): 563.9 J/(mol K)
Rotational constants (GHz): 0.989, 0.141, 0.137

### O=C(c1ccccc1)c1ccc(NO)cc1, C13H11NO2

Vibrational wavenumbers, cm⁻¹: 38, 58, 59, 103, 120, 170, 199, 254, 269, 286, 349, 381, 410, 424, 433, 482, 514, 560, 624, 627, 646, 686, 706, 711, 739, 774, 808, 841, 855, 869, 901, 940, 957, 979, 992, 999, 1012, 1017, 1030, 1049, 1052, 1101, 1134, 1173, 1176, 1193, 1200, 1271, 1309, 1330, 1338, 1344, 1354, 1396, 1436, 1480, 1498, 1527, 1549, 1626, 1630, 1648, 1657, 1708, 3175, 3182, 3190, 3195, 3198, 3206, 3208, 3211, 3230, 3529, 3823
Zero-point energy: 557 kJ/mol
Entropy at 298.15 K (vibrations below 60 cm^-1 counted as 60): 483.8 J/(mol K)
Rotational constants (GHz): 1.316, 0.254, 0.223

### O=C(n1cnc(Oc2cccc(F)n2)c1)[C@@]12OCC[C@H]1CCS2, C15H14FN3O3S

Vibrational wavenumbers, cm⁻¹: 17, 23, 33, 48, 77, 89, 97, 120, 138, 178, 185, 208, 232, 238, 252, 283, 311, 368, 409, 442, 462, 464, 467, 481, 498, 555, 590, 601, 608, 627, 670, 680, 685, 697, 735, 744, 751, 789, 799, 812, 832, 842, 853, 862, 880, 930, 952, 968, 984, 993, 995, 1000, 1010, 1018, 1031, 1055, 1084, 1086, 1089, 1150, 1158, 1168, 1188, 1208, 1220, 1233, 1258, 1264, 1283, 1293, 1307, 1310, 1311, 1330, 1346, 1354, 1362, 1376, 1429, 1438, 1484, 1487, 1493, 1509, 1509, 1530, 1533, 1631, 1640, 1664, 1765, 3012, 3066, 3074, 3081, 3088, 3122, 3135, 3147, 3152, 3202, 3232, 3237, 3284, 3313
Zero-point energy: 738 kJ/mol
Entropy at 298.15 K (vibrations below 60 cm^-1 counted as 60): 596.7 J/(mol K)
Rotational constants (GHz): 0.643, 0.111, 0.103

### C/C(=C\c1ccc(C(F)(F)F)cc1)C(F)(F)F, C11H8F6

Vibrational wavenumbers, cm⁻¹: 4, 35, 43, 51, 82, 128, 173, 178, 207, 229, 263, 297, 348, 386, 402, 414, 429, 449, 488, 520, 577, 585, 606, 616, 628, 644, 697, 750, 777, 804, 846, 858, 865, 921, 982, 995, 1002, 1037, 1069, 1092, 1118, 1132, 1169, 1179, 1206, 1208, 1210, 1253, 1314, 1338, 1353, 1359, 1396, 1430, 1444, 1498, 1502, 1558, 1621, 1667, 1724, 3048, 3116, 3150, 3182, 3187, 3198, 3213, 3216
Zero-point energy: 451 kJ/mol
Entropy at 298.15 K (vibrations below 60 cm^-1 counted as 60): 521.9 J/(mol K)
Rotational constants (GHz): 1.510, 0.156, 0.150